# Reaction enthalpies from bond strengths, computed (gas phase, 298.15 K, bond dissociation enthalpies in kJ/mol, machine-learned potential, ±1.8 kJ/mol)

CC(Br)CCCO + hydrogen fluoride (F) -> CC(F)CCCO + hydrogen bromide (Br)
Broken: C-Br in CC(Br)CCCO 301.6, F-H in hydrogen fluoride (F) 570.3
Formed: C-F in CC(F)CCCO 484.5, Br-H in hydrogen bromide (Br) 364.7
ΔH = 871.9 - 849.2 = 22.7 kJ/mol

CC(Br)CCCl + hydrogen ([H][H]) -> hydrogen bromide (Br) + CCCCCl
Broken: Br-C in CC(Br)CCCl 301.3, H-H in hydrogen ([H][H]) 435.4
Formed: Br-H in hydrogen bromide (Br) 364.7, C-H in CCCCCl 414.4
ΔH = 736.7 - 779.1 = -42.4 kJ/mol

CC(Br)CCF + methane (C) -> CC(C)(Br)CCF + hydrogen ([H][H])
Broken: C-H in CC(Br)CCF 407.8, C-H in methane (C) 438.0
Formed: C-C in CC(C)(Br)CCF 366.6, H-H in hydrogen ([H][H]) 435.4
ΔH = 845.8 - 802.0 = 43.8 kJ/mol

CC(Br)CCl + chloromethane (CCl) -> methane (C) + ClCC(Br)CCl
Broken: H-C in CC(Br)CCl 419.7, C-Cl in chloromethane (CCl) 349.7
Formed: H-C in methane (C) 438.0, C-Cl in ClCC(Br)CCl 340.6
ΔH = 769.4 - 778.6 = -9.2 kJ/mol